Calculated geometry (isolated molecules, Å, at the energy minimum):

34
C10H15F2N5O2
C 3.22 -1.82 -0.31
C -2.97 1.34 0.34
N -3.51 1.90 1.35
C -1.50 -0.27 -0.96
N 3.99 -0.99 -2.11
C -0.47 2.67 0.49
C -0.41 1.18 0.69
N 3.32 -0.04 -1.54
F 0.77 3.20 0.69
C -0.22 -3.03 -0.40
N 3.95 -2.12 -1.36
H 2.45 1.16 0.73
O 0.08 -1.76 0.14
H -0.07 -3.76 0.40
H -3.49 1.53 -0.59
C -0.05 -0.72 -0.81
C -1.76 0.46 0.36
H -0.16 1.01 1.74
H 2.96 -2.47 0.50
H -1.16 3.18 1.16
F -0.81 2.97 -0.79
H 0.40 -1.03 -1.76
H -3.29 2.05 3.20
H -1.58 0.43 -1.80
H 0.44 -3.27 -1.23
H -1.91 -0.28 1.15
O -2.77 1.62 2.52
H 0.83 1.19 -1.08
C 0.63 0.52 -0.25
H -1.26 -3.09 -0.74
N 2.83 -0.54 -0.40
H -2.19 -1.09 -1.13
C 1.95 0.23 0.46
H 1.78 -0.37 1.35

Structure: CO[C@H]1C[C@H](/C=N\O)[C@H](C(F)F)[C@H]1Cn1cnnn1

29
C8H16N2O3
C -0.75 0.20 -0.98
H 0.70 -1.00 1.91
N -1.98 -1.09 2.02
C 0.59 0.44 -1.67
C -0.53 0.11 0.53
H 3.72 -0.52 1.80
H -2.96 2.04 -2.53
N 1.50 -0.65 -1.33
H -0.14 1.09 0.84
H 0.96 1.42 -1.37
C -1.83 -0.10 1.24
C 1.79 -0.73 0.07
H 2.48 -1.57 0.23
H 2.34 0.30 2.56
H -1.51 1.36 -3.29
O 2.46 0.47 0.48
H 2.37 -0.55 -1.85
O -3.28 -1.10 2.56
H 3.67 1.25 1.89
H 0.12 -1.94 0.56
C -2.24 1.23 -2.49
H -1.18 -0.74 -1.34
C 3.07 0.36 1.75
H -3.26 -1.88 3.13
H 0.46 0.44 -2.75
C 0.51 -0.97 0.84
O -1.65 1.27 -1.21
H -2.76 0.28 -2.65
H -2.64 0.60 1.06

Structure: CO[C@H]1C[C@H](/C=N/O)[C@@H](OC)CN1

29
C8H16N2O3
H -0.35 -1.32 -2.18
H -3.17 1.83 1.75
O -0.46 -3.03 1.80
H -2.49 -1.96 -0.43
O -1.81 0.65 0.85
C -0.53 0.06 0.98
N 0.55 1.52 -0.65
C 0.65 0.49 -1.64
O 1.86 -0.27 -1.58
H -1.52 2.49 1.77
H -1.42 -0.01 -1.64
C 0.61 1.03 0.72
H -1.95 1.15 2.85
H 0.47 -1.61 0.14
H 0.59 0.97 -2.62
N -1.64 -2.99 1.02
H 1.21 2.26 -0.81
C -1.59 -2.04 0.17
H 2.91 1.06 -2.78
H 3.85 -0.18 -1.93
H 1.55 0.50 0.95
C -2.12 1.58 1.86
H -0.42 -0.35 2.00
H -0.62 -3.80 2.35
C 3.01 0.50 -1.84
C -0.47 -0.51 -1.45
H 3.22 1.21 -1.04
H 0.55 1.89 1.40
C -0.46 -1.08 -0.03

Structure: CO[C@H]1C[C@H](/C=N\O)[C@H](OC)CN1

29
C8H16N2O3
H 3.08 1.61 1.40
H -1.87 -0.23 0.58
H -0.02 -4.11 0.88
H 0.12 0.51 -1.64
H 1.95 -0.73 -0.34
N -1.35 2.48 -1.98
H -0.53 -4.27 -0.82
H 2.16 -0.42 1.38
C -0.53 -1.72 -0.13
H 1.78 2.73 1.84
H -2.19 3.92 -2.80
H -2.04 -0.59 -1.14
H -0.01 -1.99 -1.06
C 0.70 0.84 0.38
C -1.32 -0.45 -0.34
C -0.37 0.71 -0.68
C -1.14 1.99 -0.82
H 2.97 3.19 0.61
C 1.42 -0.50 0.58
C -0.86 -4.03 0.19
H 0.05 -1.42 1.78
O -2.11 3.65 -1.88
O -1.43 -2.73 0.24
O 1.59 1.86 -0.03
C 2.39 2.37 1.02
N 0.51 -1.59 0.89
H 0.23 1.13 1.34
H -1.65 -4.72 0.49
H -1.53 2.48 0.07

Structure: CO[C@H]1C[C@@H](/C=N/O)[C@H](OC)CN1

49
C16H27N3O3
C 0.08 -1.92 1.87
H -1.12 -2.45 3.67
O 1.69 0.35 1.13
H -0.60 -0.09 -0.15
H -1.88 -0.39 -2.17
H -0.92 -1.21 -3.99
C -0.78 -2.21 -0.55
H -2.21 1.64 -0.71
N 0.53 1.28 -3.57
H -3.30 3.84 -0.42
C -0.85 2.90 0.36
H -1.96 -2.09 1.25
H -2.09 4.60 -1.46
O 0.34 -3.54 5.12
H 2.19 -2.17 2.19
C -0.37 1.04 -2.59
C -1.63 2.55 -0.91
C 1.51 -2.08 1.35
C -2.62 3.66 -1.25
C -0.13 -2.51 3.23
H -1.73 -2.37 -1.07
C 2.41 0.52 2.34
C 1.95 -0.89 0.49
H 3.48 0.32 2.18
H -0.14 2.12 0.62
H 1.64 0.15 -1.32
C -0.23 -0.82 -0.88
C -1.00 -2.49 0.94
H -1.05 -3.57 1.08
H 2.28 1.56 2.64
C -0.71 2.27 -2.05
H 0.10 4.26 -2.72
H -3.21 3.41 -2.14
H -0.28 3.82 0.20
H 1.66 -1.60 -1.51
H -0.11 -0.85 1.98
C 1.30 -0.79 -0.88
H 3.03 -0.97 0.33
H 1.13 -3.94 5.50
N 0.81 2.59 -3.72
C -0.79 -0.36 -2.23
C 0.06 3.19 -2.80
N 0.81 -3.08 3.88
H 0.99 0.59 -4.13
O -0.33 -1.27 -3.23
H -0.09 -2.95 -0.97
H 1.61 -2.99 0.76
H 2.04 -0.13 3.13
H -1.52 3.06 1.20

Structure: CO[C@H]1C[C@H](/C=N/O)CC[C@H]([C@H](O)c2[nH]ncc2C(C)C)C1

49
C16H27N3O3
N 0.17 -1.00 -1.54
C -3.21 1.40 3.34
H 5.62 -1.47 -2.35
H 5.23 -3.02 -0.40
C 1.48 -2.51 -2.22
H -2.17 2.97 1.34
O 2.20 1.64 -1.11
H -5.95 0.46 2.70
H -2.74 1.91 4.17
H -2.78 0.02 1.81
C -2.39 0.98 2.16
H -4.20 0.07 0.01
H -4.01 0.66 -1.66
H -0.37 2.97 -0.41
C 4.15 -3.00 -0.60
N 0.20 -2.15 -2.24
C 3.76 -1.67 -1.24
H -0.56 -0.62 1.00
C -0.51 1.89 -0.47
C -3.61 -0.01 -0.90
H 4.30 -2.23 -3.26
H -0.73 -0.56 -1.36
C -0.04 0.20 1.50
H 2.44 0.33 0.46
H -0.25 1.63 -1.50
H 0.83 -0.25 1.99
H 3.62 -3.15 0.34
H -2.49 2.26 -1.07
H 1.78 -3.42 -2.72
H 2.74 1.22 -1.79
H 4.02 -0.87 -0.55
C -2.00 1.63 -0.32
H -3.67 2.17 0.92
H 3.91 -3.83 -1.26
C 1.38 -0.64 -1.06
O -2.24 0.27 -0.66
C 4.54 -1.45 -2.53
H -3.65 -1.04 -1.27
C -2.60 2.01 1.04
C 2.28 -1.61 -1.49
H -0.53 1.75 2.92
N -4.46 1.22 3.52
H -0.93 0.13 3.45
C 1.67 0.60 -0.28
C -0.94 0.79 2.58
C 0.50 1.22 0.49
H 4.30 -0.49 -2.99
O -5.04 0.55 2.41
H 0.96 2.02 1.08

Structure: CO[C@H]1C[C@H](/C=N\O)CC[C@@H]([C@H](O)c2[nH]ncc2C(C)C)C1